Bonds broken and formed, calculated (gas phase, 298.15 K, bond dissociation enthalpies in kJ/mol, ±2 kJ/mol)

CNc1cccc(OC(C)=O)c1 + hydrogen, [H][H] -> acetaldehyde, CC=O + CNc1cccc(O)c1
Broken: C-O in CNc1cccc(OC(C)=O)c1 312.6, H-H in hydrogen, [H][H] 435.4
Formed: C-H in acetaldehyde, CC=O 372.9, O-H in CNc1cccc(O)c1 360.3
ΔH = 748.0 - 733.2 = 14.8 kJ/mol

CC(Cl)c1ccc(Cl)cc1 + hydrogen peroxide, OO -> CC(O)Cl + Oc1ccc(Cl)cc1
Broken: C-C in CC(Cl)c1ccc(Cl)cc1 419.5, O-O in hydrogen peroxide, OO 209.5
Formed: C-O in CC(O)Cl 403.0, C-O in Oc1ccc(Cl)cc1 466.6
ΔH = 629.0 - 869.6 = -240.6 kJ/mol